Effects of one substituent, computed (gas phase, 298.15 K, from a machine-learned potential, ±0.5 kcal/mol)

**Addition of water to the C≡N bond with O**

| substituent | molecule | product | reaction enthalpy (kcal/mol) |
| --- | --- | --- | --- |
| acetyl | CC(=O)C(N)(C#N)CCc1ccccc1 | CC(=O)C(N)(CCc1ccccc1)C(N)=O | -22.8 |
| fluoro | N#CC(N)(F)CCc1ccccc1 | NC(=O)C(N)(F)CCc1ccccc1 | -22.3 |
| 2-furyl | N#CC(N)(CCc1ccccc1)c1ccco1 | NC(=O)C(N)(CCc1ccccc1)c1ccco1 | -20.7 |
| 4-pyridyl | N#CC(N)(CCc1ccccc1)c1ccncc1 | NC(=O)C(N)(CCc1ccccc1)c1ccncc1 | -20.3 |
| H | N#CC(N)CCc1ccccc1 | NC(=O)C(N)CCc1ccccc1 | -19.9 |
| allyl | C=CCC(N)(C#N)CCc1ccccc1 | C=CCC(N)(CCc1ccccc1)C(N)=O | -19.9 |

**Deprotonation enthalpy**

| substituent | molecule | product | deprotonation enthalpy (kcal/mol) |
| --- | --- | --- | --- |
| cyano | C=CCC(N)C#N | C=CCC([NH-])C#N | 376.8 |
| hydroxymethyl | C=CCC(N)CO | C=CCC([NH-])CO | 378.8 |
| cyanomethyl | C=CCC(N)CC#N | C=CCC([NH-])CC#N | 379.1 |
| acetyl | C=CCC(N)C(C)=O | C=CCC([NH-])C(C)=O | 380.5 |
| chloromethyl | C=CCC(N)CCl | C=CCC([NH-])CCl | 381.2 |
| difluoromethyl | C=CCC(N)C(F)F | C=CCC([NH-])C(F)F | 382.1 |
| silyl | C=CCC(N)[SiH3] | C=CCC([NH-])[SiH3] | 383.9 |
| benzyl | C=CCC(N)Cc1ccccc1 | C=CCC([NH-])Cc1ccccc1 | 388.0 |
| methyl | C=CCC(C)N | C=CCC(C)[NH-] | 391.6 |
| H | C=CCCN | C=CCC[NH-] | 395.2 |

**Proton affinity**

| substituent | molecule | product | proton affinity (kcal/mol) |
| --- | --- | --- | --- |
| fluoro | CC#CCC(=O)F | CC#CCC(=[OH+])F | 180.7 |
| bromo | CC#CCC(=O)Br | CC#CCC(=[OH+])Br | 185.0 |
| formyl | CC#CCC(=O)C=O | CC#CCC(=[OH+])C=O | 188.2 |
| acetyl | CC#CCC(=O)C(C)=O | CC#CCC(=[OH+])C(C)=O | 192.8 |
| H | CC#CCC=O | CC#CCC=[OH+] | 193.0 |
| acetoxy | CC#CCC(=O)OC(C)=O | CC#CCC(=[OH+])OC(C)=O | 200.8 |
| silyl | CC#CCC(=O)[SiH3] | CC#CCC(=[OH+])[SiH3] | 201.2 |
| acetamido | CC#CCC(=O)NC(C)=O | CC#CCC(=[OH+])NC(C)=O | 207.1 |